Geometry, computed (isolated molecules, Å, at the energy minimum)

O=[N+]([O-])CSCCO, C3H7NO3S

Rotational constants (GHz): 2.555, 1.317, 1.023

15
O=[N+]([O-])CSCCO C3H7NO3S
H 0.224 1.273 -1.090
O 0.516 -0.968 -1.493
H -0.243 -2.669 -0.585
O 1.886 0.690 0.619
H -1.528 -1.545 1.127
C -0.090 1.659 -0.129
H 1.266 -0.814 -0.909
C -0.760 -0.977 0.599
N 1.111 1.633 0.766
S -1.433 0.702 0.572
H -0.424 2.690 -0.170
H -1.397 -1.580 -1.366
C -0.499 -1.617 -0.752
H 0.138 -0.992 1.218
O 1.232 2.515 1.593

O=[N+]([O-])CSCc1ccccc1, C8H9NO2S

Rotational constants (GHz): 1.593, 0.503, 0.432

21
O=[N+]([O-])CSCc1ccccc1 C8H9NO2S
H -1.279 1.600 -0.940
H 0.034 -3.968 0.323
H -0.306 1.231 -2.368
H -1.662 -2.474 1.330
N -0.140 2.755 1.652
H 1.375 -0.750 -2.165
H -1.836 -0.121 0.587
H 1.549 -3.101 -1.433
O 0.184 3.763 2.254
C 0.949 1.926 1.041
O -1.287 2.364 1.485
C 0.808 -2.452 -0.988
C -0.997 -2.102 0.564
S 1.045 2.169 -0.723
H 0.725 0.889 1.283
C -0.251 -0.284 -0.845
C 0.707 -1.132 -1.404
C -1.099 -0.778 0.145
C -0.044 -2.940 -0.001
H 1.880 2.259 1.485
C -0.354 1.145 -1.282

O=[N+]([O-])CSCc1cccs1, C6H7NO2S2

Rotational constants (GHz): 1.693, 0.512, 0.440

18
O=[N+]([O-])CSCc1cccs1 C6H7NO2S2
H 0.300 1.255 -1.376
C 0.786 -1.406 -0.465
O 2.367 1.137 0.475
H 0.798 -2.421 -0.863
S -2.013 -1.414 -0.710
O 2.934 0.973 2.565
H 1.648 -0.871 -0.854
C -0.563 0.618 -1.250
H -3.869 0.030 -1.346
H 0.773 0.024 2.977
C -2.797 0.011 -1.245
S 1.006 -1.652 1.330
C -0.461 -0.680 -0.826
C 0.906 0.033 1.902
H -2.196 1.995 -1.840
N 2.176 0.783 1.631
C -1.907 1.015 -1.495
H 0.112 0.572 1.390

O=[N+]([O-])c1ccc(CSCC(F)(F)F)cc1, C9H8F3NO2S

Rotational constants (GHz): 0.963, 0.220, 0.198

24
O=[N+]([O-])c1ccc(CSCC(F)(F)F)cc1 C9H8F3NO2S
F -1.498 -0.817 2.780
C -0.500 1.914 -0.824
C 0.660 -1.441 2.040
H -1.768 0.778 0.478
H 1.729 0.593 -3.018
H -0.849 2.882 -0.500
C -1.004 0.734 -0.287
C 0.456 -0.553 -1.705
C -0.537 -0.504 -0.723
C -0.294 -1.243 3.192
H -1.958 -1.569 0.481
O 0.573 4.125 -1.954
H 0.814 -0.479 1.553
H -1.358 -2.477 -0.907
H 0.834 -1.512 -2.032
C -1.079 -1.769 -0.126
N 1.013 3.067 -2.378
C 0.967 0.611 -2.255
C 0.476 1.828 -1.801
F -0.484 -2.357 3.895
S 0.150 -2.686 0.850
F 0.183 -0.314 4.031
O 1.866 2.963 -3.246
H 1.608 -1.775 2.455

O=[N+]([O-])c1ccc(CSCC2CC2)cc1, C11H13NO2S

Rotational constants (GHz): 0.995, 0.268, 0.240

28
O=[N+]([O-])c1ccc(CSCC2CC2)cc1 C11H13NO2S
H 2.858 -0.635 -1.959
C -0.385 0.800 1.469
H -1.716 -2.013 1.568
C -1.549 2.584 0.405
H 0.364 -0.868 -1.570
H 2.022 -3.249 -0.539
H 0.451 -2.415 -2.403
C -0.588 2.165 1.310
H -3.044 2.062 -1.030
C 1.839 -2.211 -0.779
N -1.774 4.024 0.226
H -0.021 2.895 1.866
O -1.090 4.791 0.888
H 1.896 -0.278 0.307
O -2.632 4.368 -0.574
C -2.086 0.331 -0.165
H 0.023 -1.761 1.514
H -2.652 -0.385 -0.743
C 3.028 -1.407 -1.223
C -0.904 -1.602 0.965
H 3.006 -1.548 0.998
C -2.305 1.690 -0.338
S -0.911 -2.618 -0.529
C 0.509 -1.940 -1.422
C -1.127 -0.129 0.740
H 0.361 0.453 2.173
C 2.446 -1.194 0.147
H 3.980 -1.909 -1.301

O=[N+]([O-])c1ccc(CSCC2CCC2)cc1, C12H15NO2S

Rotational constants (GHz): 0.936, 0.214, 0.187

31
O=[N+]([O-])c1ccc(CSCC2CCC2)cc1 C12H15NO2S
H -0.656 -2.410 1.115
C 0.025 1.775 -0.546
C -1.115 -0.104 -1.766
N -1.269 4.551 1.572
H -0.369 -0.678 0.981
H -3.289 1.109 -0.707
C 1.062 -1.917 -0.068
H 1.724 -2.686 1.865
C 1.344 -3.296 -0.701
H 1.406 -1.125 -0.737
C -2.374 1.620 -0.441
H 0.680 -4.051 -0.278
O -0.204 5.072 1.871
H -0.130 -0.234 -2.213
C 2.717 -3.290 0.009
H 2.815 -1.412 1.286
C -0.332 -1.622 0.433
C 2.160 -2.224 0.978
C -1.154 1.127 -0.910
C -1.228 3.364 0.711
S -1.592 -1.604 -0.863
C -0.001 2.900 0.270
H 0.974 1.399 -0.904
H 3.072 -4.224 0.435
C -2.422 2.744 0.367
H 0.901 3.412 0.565
H -1.842 -0.035 -2.575
H 3.492 -2.874 -0.633
O -2.365 4.947 1.939
H 1.323 -3.376 -1.785
H -3.355 3.143 0.732